Electron affinities of radicals, calculated (isolated molecules, 298.15 K, from a machine-learned potential, ±0.5 kcal/mol)

radical: anion; electron affinity (kcal/mol)
C=Cc1ccc([O])o1: C=Cc1ccc([O-])o1; 43.7